Geometry, computed (gas phase, Å, at the energy minimum):

N[C@H](C(=O)O)c1ccncc1, C7H8N2O2:

19
N[C@H](C(=O)O)c1ccncc1 C7H8N2O2
H -0.1301 2.0409 0.5355
C -0.3568 -2.0789 -1.3057
H -3.3408 -0.8153 -1.2584
H 0.1144 -2.9925 -1.6438
C 0.4020 -1.0835 -0.7055
C 0.5503 1.2032 0.3811
C -1.6041 0.1752 -0.4707
H 1.5715 1.6151 -1.3355
H -2.1473 1.0539 -0.1512
O 0.0067 0.8066 2.6512
O 2.0769 0.2557 1.9856
C -2.2736 -0.8760 -1.0888
H 0.3435 0.4201 3.4696
N 1.7279 1.6476 -0.3384
H 2.5098 1.0447 -0.1161
H 1.4668 -1.2168 -0.5722
C 0.9917 0.7138 1.7454
C -0.2330 0.0786 -0.2761
N -1.6757 -1.9926 -1.5059

Rotational constants (GHz): 2.124, 0.742, 0.702

N[C@H](CO)C(=O)O, C3H7NO3:

14
N[C@H](CO)C(=O)O C3H7NO3
H -0.9286 0.5069 1.4639
C -0.8427 -0.7623 -0.7374
N -0.5199 1.1743 0.8189
O -0.8926 -1.6837 0.3385
H -0.0648 -2.1721 0.3318
C -0.0179 0.4547 -0.3496
O 1.9579 -0.8796 -0.6758
H 0.0274 1.1470 -1.1936
O 2.0427 0.7293 0.8625
H -0.4282 -1.2210 -1.6341
C 1.4262 0.0204 -0.0806
H 1.3509 1.3131 1.2310
H -1.8691 -0.4583 -0.9354
H -1.2413 1.8312 0.5598

Rotational constants (GHz): 3.581, 2.419, 1.761